Bond lengths and angles, computed (gas phase, atoms numbered as in the SMILES, hydrogens last)

C[S@](=O)CO[SiH2]CCl

bond: length (Å)
C1-S2: 1.792
S2=O3: 1.490
S2-C4: 1.821
C4-O5: 1.387
O5-Si6: 1.652
Si6-C7: 1.868
C7-Cl8: 1.797

angle: value (degrees)
C1-S2-O3: 106.7
C1-S2-C4: 96.6
O3-S2-C4: 104.0
S2-C4-O5: 111.9
C4-O5-Si6: 126.3
O5-Si6-C7: 113.2
Si6-C7-Cl8: 109.2

C[S@](=O)CO[SiH2]CN

bond: length (Å)
C1-S2: 1.792
S2=O3: 1.488
S2-C4: 1.823
C4-O5: 1.386
O5-Si6: 1.660
Si6-C7: 1.862
C7-N8: 1.470

angle: value (degrees)
C1-S2-O3: 106.3
C1-S2-C4: 96.1
O3-S2-C4: 106.4
S2-C4-O5: 112.4
C4-O5-Si6: 124.9
O5-Si6-C7: 114.4
Si6-C7-N8: 109.1

C[S@](=O)CO[SiH2][SiH3]

bond: length (Å)
C1-S2: 1.792
S2=O3: 1.494
S2-C4: 1.824
C4-O5: 1.383
O5-Si6: 1.674
Si6-Si7: 2.329

angle: value (degrees)
C1-S2-O3: 106.5
C1-S2-C4: 96.6
O3-S2-C4: 102.9
S2-C4-O5: 110.6
C4-O5-Si6: 123.6
O5-Si6-Si7: 114.2

C[S@](=O)CO[SiH2]c1ccccc1

bond: length (Å)
C1-S2: 1.793
S2=O3: 1.489
S2-C4: 1.824
C4-O5: 1.386
O5-Si6: 1.666
Si6-C7: 1.860
C7:C8: 1.399
C8:C9: 1.392
C9:C10: 1.390
C10:C11: 1.392
C11:C12: 1.390
C12:C7: 1.401

angle: value (degrees)
C1-S2-O3: 106.5
C1-S2-C4: 96.5
O3-S2-C4: 103.1
S2-C4-O5: 110.9
C4-O5-Si6: 124.4
O5-Si6-C7: 104.5
Si6-C7-C8: 119.9
Si6-C7-C12: 122.0
C8-C7-C12: 118.1
C7-C8-C9: 121.2
C8-C9-C10: 119.9
C9-C10-C11: 119.9
C10-C11-C12: 120.0
C11-C12-C7: 121.1

C[S@](=O)CO[SiH2]c1ccco1

bond: length (Å)
C1-S2: 1.792
S2=O3: 1.490
S2-C4: 1.824
C4-O5: 1.386
O5-Si6: 1.663
Si6-C7: 1.849
C7:C8: 1.366
C8:C9: 1.427
C9:C10: 1.357
C10:O11: 1.351
O11:C7: 1.383

angle: value (degrees)
C1-S2-O3: 106.3
C1-S2-C4: 96.6
O3-S2-C4: 103.8
S2-C4-O5: 111.2
C4-O5-Si6: 125.5
O5-Si6-C7: 111.6
Si6-C7-C8: 134.2
Si6-C7-O11: 117.0
C8-C7-O11: 108.7
C7-C8-C9: 107.2
C8-C9-C10: 105.8
C9-C10-O11: 111.0
C10-O11-C7: 107.2